**Calculated molecules in contact (isolated molecules, best geometry found, against the relaxed molecules far apart, ±0.1 kcal/mol)**

pair: energy gained on contact (kcal/mol) | closest contact
- cyclopropane, C1CC1 with acetylene, C#C: 1.8 | C···H 2.61 Å
- fluoromethane, CF with carbon dioxide, O=C=O: 2.4 | H···O 2.73 Å
- C=CN(C)CC with fluoromethane, CF: 3.3 | N···H 2.55 Å
- N#CCCC=O with hydrogen chloride, Cl: 3.9 | O···H 1.88 Å
- C/C=C(/C)Br with hydrogen fluoride, F: 4.5 | Br···H 2.40 Å
- [SiH3][C@@H]1CCN1 with dimethyl sulfide, CSC: 4.6 | H···H 2.40 Å
- hydroxylamine, NO with dimethyl disulfide, CSSC: 5.2 | H···S 2.38 Å
- CC[C@@H](Cl)C#N with water, O: 5.4 | N···H 2.52 Å
- C#CC(=O)O with hydrogen sulfide, S: 5.7 | H···S 2.37 Å
- OCCC(=S)Br with toluene, Cc1ccccc1: 5.8 | H···C 2.46 Å
- N#CC/C=C/P with toluene, Cc1ccccc1: 6.0 | H···H 2.67 Å
- C[S@@](=O)CS with hydrogen cyanide, C#N: 7.0 | O···H 1.94 Å